Electron affinities of radicals, computed (isolated molecules, 298.15 K, machine-learned potential, ±2 kJ/mol)

radical,anion,electron affinity (kJ/mol)
C#CC1CCC(F)C([NH])C1,C#CC1CCC(F)C([NH-])C1,123
NC1CC[C](C=O)C1,NC1CC[C-](C=O)C1,154
CCCNC(=O)[CH]Cl,CCCNC(=O)[CH-]Cl,166
[CH2]C(=O)OCOC(=O)c1cccc(CO)c1,[CH2-]C(=O)OCOC(=O)c1cccc(CO)c1,215
CC(=O)OCOC(=O)c1cccc(C[O])c1,CC(=O)OCOC(=O)c1cccc(C[O-])c1,230
CCC[N]C(=O)CCl,CCC[N-]C(=O)CCl,286
[C]#CCCc1ccc(C)cc1,[C-]#CCCc1ccc(C)cc1,288
N#C[C](CC=O)N=O,N#C[C-](CC=O)N=O,296
O=[N+]([O-])c1ccc2c(c1)[N]C=C2c1ccccc1,O=[N+]([O-])c1ccc2c(-c3ccccc3)c[n-]c2c1,308
[C]#CC1CCC(F)C(N)C1,[C-]#CC1CCC(F)C(N)C1,310